Computed tautomers (isolated molecules, 298.15 K, ±1.9 kJ/mol)

| tautomer A | tautomer B | ΔH (A to B) (kJ/mol) | ΔG (A to B) (kJ/mol) |
| --- | --- | --- | --- |
| COC(=O)CC=CSC | COC(O)=CC=CSC | 82 | 83 |
| COC(=O)CC=C[N+](=O)[O-] | COC(O)=CC=C=[N+]([O-])O | 229 | 234 |
| COC(=O)CC=C[N+](=O)[O-] | COC(=O)CC=C=[N+]([O-])O | 159 | 156 |
| COC(=O)CC=C[N+](=O)[O-] | COC(O)=CC=C[N+](=O)[O-] | 68 | 71 |
| COC(=O)CC=Cc1ccc(Cl)cc1 | COC(O)=CC=Cc1ccc(Cl)cc1 | 78 | 80 |
| COC(=O)CC=Cc1ccc(F)cc1 | COC(O)=CC=Cc1ccc(F)cc1 | 79 | 80 |
| COC(=O)CC=Cc1ccccc1 | COC(O)=CC=Cc1ccccc1 | 80 | 81 |
| COC=CCC(=O)OC | COC=CC=C(O)OC | 87 | 90 |